Bonds broken and formed (computed, gas phase, 298.15 K, bond dissociation enthalpies in kcal/mol, machine-learned potential, ±0.6 kcal/mol)

CNC(=O)C(N)c1ccc([N+](=O)[O-])cc1 + Cl -> O=[N+]([O-])c1ccc(Cl)cc1 + CNC(=O)CN: ΔH 10.1 kcal/mol
  broken: C-C in CNC(=O)C(N)c1ccc([N+](=O)[O-])cc1 87.2, Cl-H in Cl 103.0
  formed: C-Cl in O=[N+]([O-])c1ccc(Cl)cc1 96.7, C-H in CNC(=O)CN 83.4